Calculated conformers (isolated molecules, atoms numbered as in the SMILES, hydrogens last, from a machine-learned potential, ±0.1 kcal/mol)

COC(=O)/C=C/C=C\C=C\CF

conformer: shape | energy above the lowest (kcal/mol)
1: C1-O2-C3-O4 0°; O2-C3-C5-C6 -180°; C5-C6-C7-C8 180°; C7-C8-C9-C10 -178°; C9-C10-C11-F12 124° | 0.00
2: C1-O2-C3-O4 0°; O2-C3-C5-C6 0°; C5-C6-C7-C8 180°; C7-C8-C9-C10 -180°; C9-C10-C11-F12 0° | 0.58
3: C1-O2-C3-O4 0°; O2-C3-C5-C6 179°; C5-C6-C7-C8 -40°; C7-C8-C9-C10 175°; C9-C10-C11-F12 121° | 3.36
4: C1-O2-C3-O4 -1°; O2-C3-C5-C6 -1°; C5-C6-C7-C8 -174°; C7-C8-C9-C10 42°; C9-C10-C11-F12 2° | 3.61
5: C1-O2-C3-O4 0°; O2-C3-C5-C6 -179°; C5-C6-C7-C8 174°; C7-C8-C9-C10 -41°; C9-C10-C11-F12 -120° | 3.63

CSc1cc2cccc(N(C)C)c2[nH]1

1: C1-S2-C3-C4 99°; C8-C9-N10-C11 17° | 0.00
2: C1-S2-C3-C4 -96°; C8-C9-N10-C11 17° | 0.09
3: C1-S2-C3-C4 -5°; C8-C9-N10-C11 18° | 0.51
4: C1-S2-C3-C4 0°; C8-C9-N10-C11 63° | 1.80

CC[C@@H](N)CC(=O)O

1: C1-C2-C3-N4 -179°; C2-C3-N4-H15 -45°; C2-C3-C5-C6 -54°; C3-C5-C6-O7 136°; C5-C6-O8-H19 7°; hydrogen bond O8-H···N4 1.82 Å | 0.00
2: C1-C2-C3-N4 61°; C2-C3-N4-H15 50°; C2-C3-C5-C6 170°; C3-C5-C6-O7 -141°; C5-C6-O8-H19 -3°; hydrogen bond O8-H···N4 1.79 Å | 0.21
3: C1-C2-C3-N4 173°; C2-C3-N4-H15 52°; C2-C3-C5-C6 171°; C3-C5-C6-O7 -143°; C5-C6-O8-H19 -2°; hydrogen bond O8-H···N4 1.78 Å | 0.58
4: C1-C2-C3-N4 61°; C2-C3-N4-H15 56°; C2-C3-C5-C6 -66°; C3-C5-C6-O7 -9°; C5-C6-O8-H19 178°; hydrogen bond N4-H···O7 2.29 Å | 1.46
5: C1-C2-C3-N4 179°; C2-C3-N4-H15 59°; C2-C3-C5-C6 -60°; C3-C5-C6-O7 -20°; C5-C6-O8-H19 177° | 1.66